Reaction enthalpies from bond strengths, calculated (isolated molecules, 298.15 K, bond dissociation enthalpies in kJ/mol, ±2 kJ/mol)

O=C1CC1c1ccncc1 + ClCl → O=C1CC1(Cl)c1ccncc1 + Cl: ΔH -108 kJ/mol
  broken: C-H in O=C1CC1c1ccncc1 378, Cl-Cl in ClCl 242
  formed: C-Cl in O=C1CC1(Cl)c1ccncc1 297, H-Cl in Cl 431